Acidities of C#Cc1cc(CC)ccn1, calculated (gas phase, 298.15 K, ±0.5 kcal/mol)

ion formed: atom | deprotonation enthalpy (kcal/mol)
[C-]#Cc1cc(CC)ccn1: C | 369.6